Conformers of NC(=O)n1nncc1C=O, computed (gas phase, atoms numbered as in the SMILES, hydrogens last, machine-learned potential, ±0.4 kJ/mol):

{"conformer": "1", "shape": "H11-N1-C2-O3 -1°; N1-C2-N4-N5 0°; C7-C8-C9-O10 0°", "delta_e_kj_per_mol": 0.0}
{"conformer": "2", "shape": "H11-N1-C2-O3 1°; N1-C2-N4-N5 -179°; C7-C8-C9-O10 -179°; hydrogen bond N1-H···O10 1.76 Å", "delta_e_kj_per_mol": 20.2}
{"conformer": "3", "shape": "H11-N1-C2-O3 167°; N1-C2-N4-N5 29°; C7-C8-C9-O10 -147°", "delta_e_kj_per_mol": 20.3}